## Conformers, computed (isolated molecules, atoms numbered as in the SMILES, hydrogens last, ±0.004 eV)

### CC#C[C@H](N)C(=O)NC

conformer	shape	ΔE (eV)
1	C3-C4-N5-H14 -166°; C3-C4-C6-O7 160°; C4-C6-N8-C9 -178°	0.000
2	C3-C4-N5-H14 -166°; C3-C4-C6-O7 161°; C4-C6-N8-C9 -177°	0.002
3	C3-C4-N5-H14 41°; C3-C4-C6-O7 -80°; C4-C6-N8-C9 -176°	0.016
4	C3-C4-N5-H14 74°; C3-C4-C6-O7 -39°; C4-C6-N8-C9 177°; hydrogen bond N8-H···N5 2.14 Å	0.021
5	C3-C4-N5-H14 30°; C3-C4-C6-O7 101°; C4-C6-N8-C9 171°	0.065

### CN(C)C(=O)C(=O)CN

conformer	shape	ΔE (eV)
1	C1-N2-C4-O5 179°; N2-C4-C6-O7 -45°; C4-C6-C8-N9 174°; C6-C8-N9-H18 -65°	0.000
2	C1-N2-C4-O5 -178°; N2-C4-C6-O7 49°; C4-C6-C8-N9 36°; C6-C8-N9-H18 -76°	0.004
3	C1-N2-C4-O5 -178°; N2-C4-C6-O7 43°; C4-C6-C8-N9 170°; C6-C8-N9-H18 153°	0.023

### O=[N+]([O-])c1ccc(C2=CCC[C@H]2C(F)(F)F)cc1

conformer	shape	ΔE (eV)
1	O1-N2-C4-C5 -1°; C6-C7-C8-C9 -24°; C11-C12-C13-F14 55°	0.000
2	O1-N2-C4-C5 0°; C6-C7-C8-C9 -43°; C11-C12-C13-F14 67°	0.042

### CS(=O)(=O)[C@@H]1CC[C@@H](CC(=O)O)CC1

conformer	shape	ΔE (eV)
1	C1-S2-C5-C6 -175°; C7-C8-C9-C10 -169°; C8-C9-C10-O11 13°; C9-C10-O12-H26 -178°; S2 on C5 equatorial; C9 on C8 equatorial	0.000
2	C1-S2-C5-C6 62°; C7-C8-C9-C10 -69°; C8-C9-C10-O11 -14°; C9-C10-O12-H26 178°; S2 on C5 equatorial; C9 on C8 equatorial	0.004
3	C1-S2-C5-C6 -175°; C7-C8-C9-C10 -69°; C8-C9-C10-O11 -16°; C9-C10-O12-H26 178°; S2 on C5 equatorial; C9 on C8 equatorial	0.009
4	C1-S2-C5-C6 -64°; C7-C8-C9-C10 -58°; C8-C9-C10-O11 115°; C9-C10-O12-H26 179°; S2 on C5 equatorial; C9 on C8 equatorial	0.023
5	C1-S2-C5-C6 -63°; C7-C8-C9-C10 64°; C8-C9-C10-O11 -5°; C9-C10-O12-H26 179°; S2 on C5 equatorial; C9 on C8 equatorial	0.035

### CC[C@H]1[C@H]2CC[C@H]2[C@@H]1OC

conformer	shape	ΔE (eV)
1	C1-C2-C3-C4 63°; C7-C8-O9-C10 75°	0.000
2	C1-C2-C3-C4 60°; C7-C8-O9-C10 -173°	0.018
3	C1-C2-C3-C4 -179°; C7-C8-O9-C10 -176°	0.040
4	C1-C2-C3-C4 -176°; C7-C8-O9-C10 -64°	0.119
5	C1-C2-C3-C4 63°; C7-C8-O9-C10 -61°	0.120

### c1cnnc(OCc2cccc3ccccc23)c1

conformer	shape	ΔE (eV)
1	N4-C5-O6-C7 -8°; C5-O6-C7-C8 -77°; O6-C7-C8-C9 113°	0.000
2	N4-C5-O6-C7 1°; C5-O6-C7-C8 177°; O6-C7-C8-C9 111°	0.014
3	N4-C5-O6-C7 0°; C5-O6-C7-C8 -180°; O6-C7-C8-C9 0°	0.035